Tautomers (computed, isolated molecules, 298.15 K, machine-learned potential, ±0.02 eV)

tautomer A,tautomer B,ΔH (A to B) (eV),ΔG (A to B) (eV),B at equilibrium (%)
C=C(O)c1cc(F)oc1Cl,CC(=O)c1cc(F)oc1Cl,-0.541,-0.554,>99